**Calculated bond dissociation enthalpy by substituent (gas phase, 298.15 K, from a machine-learned potential, ±2 kJ/mol)**

substituent	molecule	product	bond dissociation enthalpy (kJ/mol)
isopropyl	CC(C)CC(O)CC(F)(F)F	CC(C)CC([O])CC(F)(F)F + [H]	447.1
methoxy	COCC(O)CC(F)(F)F	COCC([O])CC(F)(F)F + [H]	449.2
cyclopropyl	OC(CC1CC1)CC(F)(F)F	[O]C(CC1CC1)CC(F)(F)F + [H]	450.6
vinyl	C=CCC(O)CC(F)(F)F	C=CCC([O])CC(F)(F)F + [H]	450.9
ethynyl	C#CCC(O)CC(F)(F)F	C#CCC([O])CC(F)(F)F + [H]	456.9

substituent	molecule	product	bond dissociation enthalpy (kJ/mol)
phenyl	CCCC(=O)NCc1ccccc1	CCCC(=O)[N]Cc1ccccc1 + [H]	449.8
hydroxymethyl	CCCC(=O)NCCO	CCCC(=O)[N]CCO + [H]	450.3
bromo	CCCC(=O)NCBr	CCCC(=O)[N]CBr + [H]	451.4
methoxy	CCCC(=O)NCOC	CCCC(=O)[N]COC + [H]	454.8
nitro	CCCC(=O)NC[N+](=O)[O-]	CCCC(=O)[N]C[N+](=O)[O-] + [H]	461.6